Enthalpies of homolysis, calculated (isolated molecules, 298.15 K, ±0.5 kcal/mol)

COc1cccc(NCO)c1

bond: radicals formed | enthalpy of homolysis (kcal/mol)
C-O: methyl radical, [CH3] + [O]c1cccc(NCO)c1 | 64.2
C-N: COc1cccc([NH])c1 + [CH2]O | 74.2
N-H: COc1cccc([N]CO)c1 + hydrogen atom, [H] | 89.2
C-O: [CH2]Nc1cccc(OC)c1 + hydroxyl radical, [OH] | 89.9
C-H: COc1cccc(N[CH]O)c1 + hydrogen atom, [H] | 93.9
C-H: [CH2]Oc1cccc(NCO)c1 + hydrogen atom, [H] | 97.6
C-N: COc1c[c]ccc1 + [NH]CO | 101.1
C-O: methoxy radical, C[O] + OCNc1c[c]ccc1 | 101.9
O-H: COc1cccc(NC[O])c1 + hydrogen atom, [H] | 106.5
C-H: COc1[c]c(NCO)ccc1 + hydrogen atom, [H] | 112.2
C-H: COc1c[c]cc(NCO)c1 + hydrogen atom, [H] | 112.4
C-H: COc1cc[c]c(NCO)c1 + hydrogen atom, [H] | 112.8
C-H: COc1[c]ccc(NCO)c1 + hydrogen atom, [H] | 113.7

O=C(COc1ccccc1)OP(=O)(O)O

C-O: [CH2]C(=O)OP(=O)(O)O + phenoxy radical, [O]c1ccccc1 | 59.4
C-H: O=C([CH]Oc1ccccc1)OP(=O)(O)O + hydrogen atom, [H] | 87.3
C-C: O=[C]OP(=O)(O)O + [CH2]Oc1ccccc1 | 90.6
C-O: O=[C]COc1ccccc1 + [O]P(=O)(O)O | 100.9
C-O: [O]CC(=O)OP(=O)(O)O + phenyl radical, [c]1ccccc1 | 103.0
O-P: [O]C(=O)COc1ccccc1 + O=[P](O)O | 111.7
C-H: O=C(COc1[c]cccc1)OP(=O)(O)O + hydrogen atom, [H] | 112.6
C-H: O=C(COc1c[c]ccc1)OP(=O)(O)O + hydrogen atom, [H] | 113.1
C-H: O=C(COc1cc[c]cc1)OP(=O)(O)O + hydrogen atom, [H] | 114.0
O-H: [O]P(=O)(O)OC(=O)COc1ccccc1 + hydrogen atom, [H] | 117.6
O-P: O=C(COc1ccccc1)O[P](=O)O + hydroxyl radical, [OH] | 126.4

CC1C(Cl)CCC1OCC=O

C-O: CC1C([O])CCC1Cl + [CH2]C=O | 76.5
C-C: [CH2]OC1CCC(Cl)C1C + formyl radical, [CH]=O | 78.2
C-H: CC1C(Cl)CCC1O[CH]C=O + hydrogen atom, [H] | 82.5
C-Cl: CC1[CH]CCC1OCC=O + chlorine atom, [Cl] | 84.3
C-O: CC1[CH]CCC1Cl + [O]CC=O | 84.9
C-C: methyl radical, [CH3] + O=CCOC1[CH]C(Cl)CC1 | 88.1
C-H: CC1C(Cl)CCC1OC[C]=O + hydrogen atom, [H] | 88.8
C-H: C[C]1C(Cl)CCC1OCC=O + hydrogen atom, [H] | 93.7
C-H: CC1[C](OCC=O)CCC1Cl + hydrogen atom, [H] | 95.0
C-H: CC1[C](Cl)CCC1OCC=O + hydrogen atom, [H] | 95.2
C-H: CC1C(Cl)[CH]CC1OCC=O + hydrogen atom, [H] | 97.8
C-H: CC1C(Cl)C[CH]C1OCC=O + hydrogen atom, [H] | 98.2
C-H: [CH2]C1C(Cl)CCC1OCC=O + hydrogen atom, [H] | 102.0

COC(=O)C1CC(Cl)C(=O)O1

C-Cl: COC(=O)C1C[CH]C(=O)O1 + chlorine atom, [Cl] | 75.7
C-C: CO[C]=O + O=C1O[CH]CC1Cl | 89.3
C-H: COC(=O)[C]1CC(Cl)C(=O)O1 + hydrogen atom, [H] | 90.0
C-O: methyl radical, [CH3] + [O]C(=O)C1CC(Cl)C(=O)O1 | 90.5
C-H: COC(=O)C1C[C](Cl)C(=O)O1 + hydrogen atom, [H] | 91.0
C-H: COC(=O)C1[CH]C(Cl)C(=O)O1 + hydrogen atom, [H] | 99.7
C-H: [CH2]OC(=O)C1CC(Cl)C(=O)O1 + hydrogen atom, [H] | 100.2
C-O: methoxy radical, C[O] + O=[C]C1CC(Cl)C(=O)O1 | 100.9

CC(C)(C)CNC(=O)c1cccc(C=O)c1

C-C: tert-butyl radical, C[C](C)C + [CH2]NC(=O)c1cccc(C=O)c1 | 81.2
C-C: methyl radical, [CH3] + C[C](C)CNC(=O)c1cccc(C=O)c1 | 88.3
C-H: CC(C)(C)CNC(=O)c1cccc([C]=O)c1 + hydrogen atom, [H] | 91.3
C-H: CC(C)(C)[CH]NC(=O)c1cccc(C=O)c1 + hydrogen atom, [H] | 95.5
C-N: [CH2]C(C)(C)C + [NH]C(=O)c1cccc(C=O)c1 | 96.7
C-N: CC(C)(C)C[NH] + O=[C]c1cccc(C=O)c1 | 97.4
C-C: CC(C)(C)CNC(=O)c1c[c]ccc1 + formyl radical, [CH]=O | 99.3
C-C: CC(C)(C)CN[C]=O + O=Cc1c[c]ccc1 | 101.4
C-H: [CH2]C(C)(C)CNC(=O)c1cccc(C=O)c1 + hydrogen atom, [H] | 102.0
N-H: CC(C)(C)C[N]C(=O)c1cccc(C=O)c1 + hydrogen atom, [H] | 106.3
C-H: CC(C)(C)CNC(=O)c1[c]ccc(C=O)c1 + hydrogen atom, [H] | 111.1
C-H: CC(C)(C)CNC(=O)c1[c]c(C=O)ccc1 + hydrogen atom, [H] | 111.8
C-H: CC(C)(C)CNC(=O)c1c[c]cc(C=O)c1 + hydrogen atom, [H] | 113.2
C-H: CC(C)(C)CNC(=O)c1cc[c]c(C=O)c1 + hydrogen atom, [H] | 113.5

CSCSCS(C)(=O)=O

C-S: [CH2]SCSC + C[S](=O)=O | 66.0
C-S: C[S] + [CH2]SCS(C)(=O)=O | 69.2
C-S: [CH2]SC + CS(=O)(=O)C[S] | 70.6
C-S: CSCSC[S](=O)=O + methyl radical, [CH3] | 72.2
C-S: methyl radical, [CH3] + CS(=O)(=O)CSC[S] | 75.3
C-S: CSC[S] + [CH2]S(C)(=O)=O | 78.1
C-H: CS[CH]SCS(C)(=O)=O + hydrogen atom, [H] | 91.4
C-H: [CH2]SCSCS(C)(=O)=O + hydrogen atom, [H] | 94.8
C-H: CSCS[CH]S(C)(=O)=O + hydrogen atom, [H] | 95.9
C-H: [CH2]S(=O)(=O)CSCSC + hydrogen atom, [H] | 104.7